## Bond dissociation enthalpy by substituent, calculated (isolated molecules, 298.15 K, from a machine-learned potential, ±0.6 kcal/mol)

{"substituent": "cyclopropyl", "molecule": "COC(=O)CNS(=O)(=O)c1cccc(C2CC2)c1", "product": "COC(=O)C[NH] + O=[S](=O)c1cccc(C2CC2)c1", "bond_dissociation_enthalpy_kcal_per_mol": 73.1}
{"substituent": "mercapto", "molecule": "COC(=O)CNS(=O)(=O)c1cccc(S)c1", "product": "COC(=O)C[NH] + O=[S](=O)c1cccc(S)c1", "bond_dissociation_enthalpy_kcal_per_mol": 74.7}
{"substituent": "isopropyl", "molecule": "COC(=O)CNS(=O)(=O)c1cccc(C(C)C)c1", "product": "COC(=O)C[NH] + CC(C)c1cccc([S](=O)=O)c1", "bond_dissociation_enthalpy_kcal_per_mol": 75.0}
{"substituent": "methoxy", "molecule": "COC(=O)CNS(=O)(=O)c1cccc(OC)c1", "product": "COC(=O)C[NH] + COc1cccc([S](=O)=O)c1", "bond_dissociation_enthalpy_kcal_per_mol": 75.1}
{"substituent": "formyl", "molecule": "COC(=O)CNS(=O)(=O)c1cccc(C=O)c1", "product": "COC(=O)C[NH] + O=Cc1cccc([S](=O)=O)c1", "bond_dissociation_enthalpy_kcal_per_mol": 75.5}

{"substituent": "tert-butyl", "molecule": "CC(C)(C)CS(=O)(=O)NCC#N", "product": "CC(C)(C)CS([NH])(=O)=O + [CH2]C#N", "bond_dissociation_enthalpy_kcal_per_mol": 78.1}
{"substituent": "bromo", "molecule": "N#CCNS(=O)(=O)CBr", "product": "[CH2]C#N + [NH]S(=O)(=O)CBr", "bond_dissociation_enthalpy_kcal_per_mol": 79.5}
{"substituent": "cyano", "molecule": "N#CCNS(=O)(=O)CC#N", "product": "[CH2]C#N + N#CCS([NH])(=O)=O", "bond_dissociation_enthalpy_kcal_per_mol": 79.6}
{"substituent": "methylsulfonyl", "molecule": "CS(=O)(=O)CS(=O)(=O)NCC#N", "product": "CS(=O)(=O)CS([NH])(=O)=O + [CH2]C#N", "bond_dissociation_enthalpy_kcal_per_mol": 81.7}
{"substituent": "nitro", "molecule": "N#CCNS(=O)(=O)C[N+](=O)[O-]", "product": "[CH2]C#N + [NH]S(=O)(=O)C[N+](=O)[O-]", "bond_dissociation_enthalpy_kcal_per_mol": 82.1}